# Calculated tautomers (gas phase, 298.15 K, ±2 kJ/mol)

{"tautomer_a": "OC1=CCC(Cl)CC1", "tautomer_b": "O=C1CCC(Cl)CC1", "delta_h_a_to_b_kj_per_mol": -39, "delta_g_a_to_b_kj_per_mol": -39, "b_at_equilibrium": ">99"}
{"tautomer_a": "OC1=C(Cc2ccccc2)CC(Cl)CC1", "tautomer_b": "O=C1CCC(Cl)CC1Cc1ccccc1", "delta_h_a_to_b_kj_per_mol": -38, "delta_g_a_to_b_kj_per_mol": -37, "b_at_equilibrium": ">99"}
{"tautomer_a": "OC1=CCC(Cl)CC1Cc1ccccc1", "tautomer_b": "O=C1CCC(Cl)CC1Cc1ccccc1", "delta_h_a_to_b_kj_per_mol": -41, "delta_g_a_to_b_kj_per_mol": -42, "b_at_equilibrium": ">99"}
{"tautomer_a": "OC1=CCC(Cl)CC1F", "tautomer_b": "O=C1CCC(Cl)CC1F", "delta_h_a_to_b_kj_per_mol": -31, "delta_g_a_to_b_kj_per_mol": -32, "b_at_equilibrium": ">99"}
{"tautomer_a": "OC1=C(F)CC(Cl)CC1", "tautomer_b": "O=C1CCC(Cl)CC1F", "delta_h_a_to_b_kj_per_mol": -27, "delta_g_a_to_b_kj_per_mol": -27, "b_at_equilibrium": ">99"}
{"tautomer_a": "OC1=C(S)CC(Cl)CC1", "tautomer_b": "O=C1CCC(Cl)CC1S", "delta_h_a_to_b_kj_per_mol": -18, "delta_g_a_to_b_kj_per_mol": -18, "b_at_equilibrium": ">99"}
{"tautomer_a": "OC1CCC(Cl)C=C1S", "tautomer_b": "O=C1CCC(Cl)CC1S", "delta_h_a_to_b_kj_per_mol": -48, "delta_g_a_to_b_kj_per_mol": -48, "b_at_equilibrium": ">99"}
{"tautomer_a": "OC1=CCC(Cl)CC1S", "tautomer_b": "O=C1CCC(Cl)CC1S", "delta_h_a_to_b_kj_per_mol": -35, "delta_g_a_to_b_kj_per_mol": -36, "b_at_equilibrium": ">99"}
{"tautomer_a": "OC1CCC(Cl)CC1=S", "tautomer_b": "O=C1CCC(Cl)CC1S", "delta_h_a_to_b_kj_per_mol": -35, "delta_g_a_to_b_kj_per_mol": -37, "b_at_equilibrium": ">99"}
{"tautomer_a": "O=C1CCC(Cl)CC1=[N+]([O-])O", "tautomer_b": "O=C1CCC(Cl)CC1[N+](=O)[O-]", "delta_h_a_to_b_kj_per_mol": -6, "delta_g_a_to_b_kj_per_mol": -9, "b_at_equilibrium": 98}
{"tautomer_a": "[O-][N+](O)=C1CC(Cl)CC=C1O", "tautomer_b": "O=C1CCC(Cl)CC1[N+](=O)[O-]", "delta_h_a_to_b_kj_per_mol": -49, "delta_g_a_to_b_kj_per_mol": -49, "b_at_equilibrium": ">99"}
{"tautomer_a": "O=[N+]([O-])C1CC(Cl)CC=C1O", "tautomer_b": "O=C1CCC(Cl)CC1[N+](=O)[O-]", "delta_h_a_to_b_kj_per_mol": -27, "delta_g_a_to_b_kj_per_mol": -28, "b_at_equilibrium": ">99"}
{"tautomer_a": "O=[N+]([O-])C1=C(O)CCC(Cl)C1", "tautomer_b": "O=C1CCC(Cl)CC1[N+](=O)[O-]", "delta_h_a_to_b_kj_per_mol": 9, "delta_g_a_to_b_kj_per_mol": 6, "b_at_equilibrium": 10}
{"tautomer_a": "OC1=CCC(F)CC1C(F)(F)F", "tautomer_b": "O=C1CCC(F)CC1C(F)(F)F", "delta_h_a_to_b_kj_per_mol": -39, "delta_g_a_to_b_kj_per_mol": -39, "b_at_equilibrium": ">99"}
{"tautomer_a": "OC1=C(C(F)(F)F)CC(F)CC1", "tautomer_b": "O=C1CCC(F)CC1C(F)(F)F", "delta_h_a_to_b_kj_per_mol": -28, "delta_g_a_to_b_kj_per_mol": -29, "b_at_equilibrium": ">99"}
{"tautomer_a": "OC1=CCC(F)CC1C1CC1", "tautomer_b": "O=C1CCC(F)CC1C1CC1", "delta_h_a_to_b_kj_per_mol": -41, "delta_g_a_to_b_kj_per_mol": -43, "b_at_equilibrium": ">99"}
{"tautomer_a": "OC1=C(C2CC2)CC(F)CC1", "tautomer_b": "O=C1CCC(F)CC1C1CC1", "delta_h_a_to_b_kj_per_mol": -31, "delta_g_a_to_b_kj_per_mol": -31, "b_at_equilibrium": ">99"}
{"tautomer_a": "OC1=C(Cl)CC(F)CC1", "tautomer_b": "O=C1CCC(F)CC1Cl", "delta_h_a_to_b_kj_per_mol": -17, "delta_g_a_to_b_kj_per_mol": -18, "b_at_equilibrium": ">99"}
{"tautomer_a": "OC1=CCC(F)CC1Cl", "tautomer_b": "O=C1CCC(F)CC1Cl", "delta_h_a_to_b_kj_per_mol": -31, "delta_g_a_to_b_kj_per_mol": -31, "b_at_equilibrium": ">99"}
{"tautomer_a": "OC1=C(c2ccccc2)CC(F)CC1", "tautomer_b": "O=C1CCC(F)CC1c1ccccc1", "delta_h_a_to_b_kj_per_mol": -21, "delta_g_a_to_b_kj_per_mol": -21, "b_at_equilibrium": ">99"}
{"tautomer_a": "OC1=CCC(F)CC1c1ccccc1", "tautomer_b": "O=C1CCC(F)CC1c1ccccc1", "delta_h_a_to_b_kj_per_mol": -37, "delta_g_a_to_b_kj_per_mol": -37, "b_at_equilibrium": ">99"}
{"tautomer_a": "OC1=CCC(O)CC1", "tautomer_b": "O=C1CCC(O)CC1", "delta_h_a_to_b_kj_per_mol": -39, "delta_g_a_to_b_kj_per_mol": -40, "b_at_equilibrium": ">99"}
{"tautomer_a": "OC1=C(C2CC2)CC(O)CC1", "tautomer_b": "O=C1CCC(O)CC1C1CC1", "delta_h_a_to_b_kj_per_mol": -31, "delta_g_a_to_b_kj_per_mol": -32, "b_at_equilibrium": ">99"}
{"tautomer_a": "OC1=CCC(O)CC1C1CC1", "tautomer_b": "O=C1CCC(O)CC1C1CC1", "delta_h_a_to_b_kj_per_mol": -41, "delta_g_a_to_b_kj_per_mol": -42, "b_at_equilibrium": ">99"}
{"tautomer_a": "OCC1=C(O)CCC(O)C1", "tautomer_b": "O=C1CCC(O)CC1CO", "delta_h_a_to_b_kj_per_mol": -42, "delta_g_a_to_b_kj_per_mol": -40, "b_at_equilibrium": ">99"}
{"tautomer_a": "OCC1CC(O)CC=C1O", "tautomer_b": "O=C1CCC(O)CC1CO", "delta_h_a_to_b_kj_per_mol": -47, "delta_g_a_to_b_kj_per_mol": -46, "b_at_equilibrium": ">99"}